Reaction enthalpies from bond strengths (calculated, isolated molecules, 298.15 K, bond dissociation enthalpies in kcal/mol, from a machine-learned potential, ±0.5 kcal/mol)

CSCC=CC(=O)CF + CCl (chloromethane) -> C (methane) + CSC(Cl)C=CC(=O)CF: ΔH -3.3 kcal/mol
  broken: H-C in CSCC=CC(=O)CF 77.4, C-Cl in CCl (chloromethane) 83.6
  formed: H-C in C (methane) 104.7, C-Cl in CSC(Cl)C=CC(=O)CF 59.6

CSCC=CC(=O)CN + ClCl (chlorine) -> Cl (hydrogen chloride) + CSCC=CC(=O)C(N)Cl: ΔH -32.9 kcal/mol
  broken: H-C in CSCC=CC(=O)CN 76.2, Cl-Cl in ClCl (chlorine) 57.8
  formed: H-Cl in Cl (hydrogen chloride) 103.0, C-Cl in CSCC=CC(=O)C(N)Cl 63.9

CSCC=CC(=O)CSC + CCl (chloromethane) -> CC=CCSC + CSCC(=O)Cl: ΔH -4.3 kcal/mol
  broken: C-C in CSCC=CC(=O)CSC 97.4, C-Cl in CCl (chloromethane) 83.6
  formed: C-C in CC=CCSC 101.9, C-Cl in CSCC(=O)Cl 83.4